**Calculated proton affinities of CN(C)C1CCCC(C(=O)O)N1 (gas phase, 298.15 K, ±0.5 kcal/mol)**

ion formed,atom,proton affinity (kcal/mol)
C[NH+](C)C1CCCC(C(=O)O)N1,N,232.7
CN(C)C1CCCC(C(=O)O)[NH2+]1,N,229.9